## Computed conformers (gas phase, atoms numbered as in the SMILES, hydrogens last, ±0.1 kcal/mol)

### CN1CC[C@@]2(C(=O)[C@@H](C(=O)Nc3ncsn3)C(C)(C)C)CCC[C@@H]12

| conformer | shape | relative energy (kcal/mol) |
| --- | --- | --- |
| 1 | C4-C5-C6-O7 2°; C5-C6-C8-C9 105°; C6-C8-C9-O10 -141°; C8-C9-N11-C12 178°; C9-N11-C12-N13 -177°; hydrogen bond N11-H···O7 2.04 Å | 0.00 |
| 2 | C4-C5-C6-O7 105°; C5-C6-C8-C9 81°; C6-C8-C9-O10 70°; C8-C9-N11-C12 178°; C9-N11-C12-N13 40°; hydrogen bond N11-H···N2 2.02 Å | 2.51 |
| 3 | C4-C5-C6-O7 119°; C5-C6-C8-C9 103°; C6-C8-C9-O10 -143°; C8-C9-N11-C12 175°; C9-N11-C12-N13 26°; hydrogen bond N11-H···O7 2.08 Å | 3.51 |
| 4 | C4-C5-C6-O7 -140°; C5-C6-C8-C9 103°; C6-C8-C9-O10 -144°; C8-C9-N11-C12 175°; C9-N11-C12-N13 31°; hydrogen bond N11-H···O7 2.05 Å | 3.93 |
| 5 | C4-C5-C6-O7 -91°; C5-C6-C8-C9 86°; C6-C8-C9-O10 41°; C8-C9-N11-C12 -177°; C9-N11-C12-N13 -38° | 5.05 |

### CN1CC[C@@]2(C(=O)[C@H](C(=O)Nc3ncsn3)C(C)(C)C)CCC[C@@H]12

| conformer | shape | relative energy (kcal/mol) |
| --- | --- | --- |
| 1 | C4-C5-C6-O7 129°; C5-C6-C8-C9 -95°; C6-C8-C9-O10 -67°; C8-C9-N11-C12 -179°; C9-N11-C12-N13 -48°; hydrogen bond N11-H···N2 2.16 Å | 0.00 |
| 2 | C4-C5-C6-O7 121°; C5-C6-C8-C9 -92°; C6-C8-C9-O10 -66°; C8-C9-N11-C12 180°; C9-N11-C12-N13 -47°; hydrogen bond N11-H···N2 2.13 Å | 0.17 |
| 3 | C4-C5-C6-O7 167°; C5-C6-C8-C9 -120°; C6-C8-C9-O10 -114°; C8-C9-N11-C12 -174°; C9-N11-C12-N13 169°; hydrogen bond N11-H···N2 1.91 Å | 0.71 |
| 4 | C4-C5-C6-O7 19°; C5-C6-C8-C9 -108°; C6-C8-C9-O10 131°; C8-C9-N11-C12 -179°; C9-N11-C12-N13 31°; hydrogen bond N11-H···O7 2.01 Å | 0.83 |
| 5 | C4-C5-C6-O7 -116°; C5-C6-C8-C9 -101°; C6-C8-C9-O10 137°; C8-C9-N11-C12 -177°; C9-N11-C12-N13 25°; hydrogen bond N11-H···O7 2.06 Å | 1.62 |

### CN1CC[C@@]2(C(=O)[C@H](C(=O)Nc3ncsn3)C(C)(C)C)CCC[C@H]12

| conformer | shape | relative energy (kcal/mol) |
| --- | --- | --- |
| 1 | C4-C5-C6-O7 164°; C5-C6-C8-C9 -101°; C6-C8-C9-O10 142°; C8-C9-N11-C12 174°; C9-N11-C12-N13 -177°; hydrogen bond N11-H···O7 2.10 Å | 0.00 |
| 2 | C4-C5-C6-O7 166°; C5-C6-C8-C9 -104°; C6-C8-C9-O10 140°; C8-C9-N11-C12 172°; C9-N11-C12-N13 32°; hydrogen bond N11-H···O7 2.04 Å | 1.22 |
| 3 | C4-C5-C6-O7 165°; C5-C6-C8-C9 -103°; C6-C8-C9-O10 142°; C8-C9-N11-C12 178°; C9-N11-C12-N13 1°; hydrogen bond N11-H···O7 2.07 Å | 1.23 |
| 4 | C4-C5-C6-O7 138°; C5-C6-C8-C9 -96°; C6-C8-C9-O10 -39°; C8-C9-N11-C12 -25°; C9-N11-C12-N13 25° | 2.20 |

### CN1CC[C@@]2(C(=O)O)NCCC[C@@H]2[C@@H]1S

| conformer | shape | relative energy (kcal/mol) |
| --- | --- | --- |
| 1 | C4-C5-C6-O7 -143°; C5-C6-O8-H23 174°; C13-C14-S15-H33 -26°; C1 on N2 equatorial; C6 on C5 axial; N9 on C5 equatorial; C12 on C13 equatorial; S15 on C14 axial; C4 on C5 equatorial; C6 on C5 axial; C14 on C13 equatorial | 0.00 |
| 2 | C4-C5-C6-O7 13°; C5-C6-O8-H23 -178°; C13-C14-S15-H33 60°; C1 on N2 equatorial; C6 on C5 axial; N9 on C5 equatorial; C12 on C13 equatorial; S15 on C14 axial; C4 on C5 equatorial; C6 on C5 axial; C14 on C13 equatorial | 1.04 |
| 3 | C4-C5-C6-O7 120°; C5-C6-O8-H23 2°; C13-C14-S15-H33 116°; hydrogen bond O8-H···N2 1.74 Å | 3.44 |
| 4 | C4-C5-C6-O7 -168°; C5-C6-O8-H23 176°; C13-C14-S15-H33 -177°; C1 on N2 axial; C6 on C5 axial; N9 on C5 equatorial; C12 on C13 equatorial; S15 on C14 axial; C4 on C5 equatorial; C6 on C5 axial; C14 on C13 equatorial | 4.97 |

### CN1CC[C@@]2(C(=O)O)NCCC[C@@H]2[C@H]1S

| conformer | shape | relative energy (kcal/mol) |
| --- | --- | --- |
| 1 | C4-C5-C6-O7 78°; C5-C6-O8-H23 178°; C13-C14-S15-H33 66°; C1 on N2 equatorial; C6 on C5 axial; N9 on C5 equatorial; C12 on C13 equatorial; S15 on C14 equatorial; C4 on C5 equatorial; C6 on C5 axial; C14 on C13 equatorial | 0.00 |
| 2 | C4-C5-C6-O7 43°; C5-C6-O8-H23 -177°; C13-C14-S15-H33 52° | 1.00 |
| 3 | C4-C5-C6-O7 76°; C5-C6-O8-H23 178°; C13-C14-S15-H33 -95°; C1 on N2 equatorial; C6 on C5 axial; N9 on C5 equatorial; C12 on C13 equatorial; S15 on C14 equatorial; C4 on C5 equatorial; C6 on C5 axial; C14 on C13 equatorial | 1.13 |
| 4 | C4-C5-C6-O7 -82°; C5-C6-O8-H23 8°; C13-C14-S15-H33 -91°; hydrogen bond O8-H···N9 1.86 Å | 1.82 |

### CN1CC[C@@]2(C(=O)O)NCCC[C@H]2[C@@H]1S

| conformer | shape | relative energy (kcal/mol) |
| --- | --- | --- |
| 1 | C4-C5-C6-O7 99°; C5-C6-O8-H23 176°; C13-C14-S15-H33 -68° | 0.00 |
| 2 | C4-C5-C6-O7 2°; C5-C6-O8-H23 -179°; C13-C14-S15-H33 -68° | 0.12 |
| 3 | C4-C5-C6-O7 -92°; C5-C6-O8-H23 -176°; C13-C14-S15-H33 83° | 0.44 |
| 4 | C4-C5-C6-O7 94°; C5-C6-O8-H23 175°; C13-C14-S15-H33 -55° | 0.51 |
| 5 | C4-C5-C6-O7 103°; C5-C6-O8-H23 8°; C13-C14-S15-H33 40°; hydrogen bond O8-H···N2 1.71 Å | 1.87 |